## Calculated conformers (gas phase, atoms numbered as in the SMILES, hydrogens last, from a machine-learned potential, ±0.004 eV)

### CC(=O)C/C=C\[C@H]1C[C@@H]1C(F)F

conformer: shape, ΔE (eV)
1: C1-C2-C4-C5 81°; C2-C4-C5-C6 75°; C5-C6-C7-C8 169°; C8-C9-C10-F11 90°, 0.000
2: C1-C2-C4-C5 176°; C2-C4-C5-C6 95°; C5-C6-C7-C8 -137°; C8-C9-C10-F11 -34°, 0.009
3: C1-C2-C4-C5 -82°; C2-C4-C5-C6 103°; C5-C6-C7-C8 155°; C8-C9-C10-F11 -152°, 0.016
4: C1-C2-C4-C5 83°; C2-C4-C5-C6 -105°; C5-C6-C7-C8 -128°; C8-C9-C10-F11 -152°, 0.067
5: C1-C2-C4-C5 180°; C2-C4-C5-C6 -114°; C5-C6-C7-C8 -147°; C8-C9-C10-F11 -35°, 0.076

### FC(F)[C@H]1CCN(C(F)(F)F)[C@H](Cl)N1

1: F1-C2-C4-C5 64°; C6-N7-C8-F9 -54°; C2 on C4 equatorial; C8 on N7 equatorial; Cl13 on C12 axial, 0.000
2: F1-C2-C4-C5 -175°; C6-N7-C8-F9 -55°; C2 on C4 equatorial; C8 on N7 equatorial; Cl13 on C12 axial, 0.063
3: F1-C2-C4-C5 -52°; C6-N7-C8-F9 -55°; C2 on C4 equatorial; C8 on N7 equatorial; Cl13 on C12 axial, 0.097
4: F1-C2-C4-C5 -68°; C6-N7-C8-F9 -176°; C2 on C4 equatorial; C8 on N7 equatorial; Cl13 on C12 axial, 0.212
5: F1-C2-C4-C5 173°; C6-N7-C8-F9 64°; C2 on C4 equatorial; C8 on N7 equatorial; Cl13 on C12 axial, 0.252

### C[C@H](CC(=O)O)c1ncnc(NN)c1NO

1: C1-C2-C3-C4 169°; C2-C3-C4-O5 -11°; C3-C4-O6-H23 178°; C1-C2-C7-N8 64°; N10-C11-N12-N13 155°; hydrogen bond N13-H···O16 2.01 Å; hydrogen bond O16-H···O5 1.90 Å, 0.000
2: C1-C2-C3-C4 70°; C2-C3-C4-O5 10°; C3-C4-O6-H23 -178°; C1-C2-C7-N8 -119°; N10-C11-N12-N13 9°; hydrogen bond N12-H···O16 2.10 Å, 0.099
3: C1-C2-C3-C4 -67°; C2-C3-C4-O5 -84°; C3-C4-O6-H23 -179°; C1-C2-C7-N8 -137°; N10-C11-N12-N13 -9°; hydrogen bond N12-H···O16 2.11 Å; hydrogen bond O16-H···O5 1.92 Å, 0.118
4: C1-C2-C3-C4 62°; C2-C3-C4-O5 -127°; C3-C4-O6-H23 179°; C1-C2-C7-N8 -111°; N10-C11-N12-N13 -8°; hydrogen bond N12-H···O16 2.09 Å, 0.130
5: C1-C2-C3-C4 -64°; C2-C3-C4-O5 -134°; C3-C4-O6-H23 178°; C1-C2-C7-N8 91°; N10-C11-N12-N13 -9°; hydrogen bond N12-H···O16 2.12 Å, 0.152

### CS/C=C/[C@H](C=O)c1ccc(C#N)cc1

1: C1-S2-C3-C4 -1°; C3-C4-C5-C6 -124°; C4-C5-C6-O7 -9°; C4-C5-C8-C9 -106°, 0.000
2: C1-S2-C3-C4 151°; C3-C4-C5-C6 142°; C4-C5-C6-O7 -3°; C4-C5-C8-C9 70°, 0.061
3: C1-S2-C3-C4 -153°; C3-C4-C5-C6 -122°; C4-C5-C6-O7 129°; C4-C5-C8-C9 175°, 0.070
4: C1-S2-C3-C4 -157°; C3-C4-C5-C6 -121°; C4-C5-C6-O7 126°; C4-C5-C8-C9 -12°, 0.071
5: C1-S2-C3-C4 -146°; C3-C4-C5-C6 -129°; C4-C5-C6-O7 -10°; C4-C5-C8-C9 -110°, 0.084

### CCc1c(S)cnc(C(F)(F)F)c1/C(=N/c1nccnn1)N(C)C

1: C1-C2-C3-C4 -90°; C3-C4-S5-H30 -179°; N7-C8-C9-F10 -27°; C8-C13-C14-N15 -106°; C14-N15-C16-N17 -140°, 0.000
2: C1-C2-C3-C4 -82°; C3-C4-S5-H30 -174°; N7-C8-C9-F10 -93°; C8-C13-C14-N15 106°; C14-N15-C16-N17 -51°, 0.032
3: C1-C2-C3-C4 -77°; C3-C4-S5-H30 -14°; N7-C8-C9-F10 -146°; C8-C13-C14-N15 -103°; C14-N15-C16-N17 -141°, 0.064
4: C1-C2-C3-C4 83°; C3-C4-S5-H30 177°; N7-C8-C9-F10 152°; C8-C13-C14-N15 -87°; C14-N15-C16-N17 -62°, 0.072

### CS(=O)(=O)/C=C/C(=O)OCc1ccco1

1: C1-S2-C5-C6 -116°; C5-C6-C7-O8 -1°; C6-C7-O9-C10 178°; C7-O9-C10-C11 -81°; O9-C10-C11-C12 93°, 0.000
2: C1-S2-C5-C6 115°; C5-C6-C7-O8 1°; C6-C7-O9-C10 179°; C7-O9-C10-C11 -82°; O9-C10-C11-C12 94°, 0.003
3: C1-S2-C5-C6 -118°; C5-C6-C7-O8 -4°; C6-C7-O9-C10 -177°; C7-O9-C10-C11 81°; O9-C10-C11-C12 -93°, 0.003
4: C1-S2-C5-C6 -116°; C5-C6-C7-O8 0°; C6-C7-O9-C10 180°; C7-O9-C10-C11 -177°; O9-C10-C11-C12 104°, 0.032
5: C1-S2-C5-C6 -116°; C5-C6-C7-O8 179°; C6-C7-O9-C10 179°; C7-O9-C10-C11 -178°; O9-C10-C11-C12 -105°, 0.050